Computed reaction thermochemistry (gas phase, 298.15 K, ±4 kJ/mol)

reaction	type	ΔH (kJ/mol)
O=C1CC([N+](=O)[O-])CN1Cc1ccccc1 + ClCl (chlorine) -> O=C1CC([N+](=O)[O-])CN1Cc1cccc(Cl)c1 + Cl (hydrogen chloride)	chlorination of the aromatic ring	-122.7
O=C1CC([N+](=O)[O-])CN1Cc1ccccc1 + O[N+](=O)[O-] (nitric acid) -> O=C1CC([N+](=O)[O-])CN1Cc1cccc([N+](=O)[O-])c1 + O (water)	nitration of the aromatic ring with nitric acid	-126.6
O=C1CC([N+](=O)[O-])CN1F + ClCl (chlorine) -> O=C1C(Cl)C([N+](=O)[O-])CN1F + Cl (hydrogen chloride)	chlorination of a saturated carbon	-97.3
O=C1CC([N+](=O)[O-])CN1F + 3 [H][H] (hydrogen) -> NC1CC(=O)N(F)C1 + 2 O (water)	reduction of the nitro group with hydrogen	-448.8
O=C1CC(c2ccccc2)CN1 + O[N+](=O)[O-] (nitric acid) -> O=C1CC(c2cccc([N+](=O)[O-])c2)CN1 + O (water)	nitration of the aromatic ring with nitric acid	-126.0
O=C1CC(c2ccccc2)CN1 + ClCl (chlorine) -> O=C1NCC(c2ccccc2)C1Cl + Cl (hydrogen chloride)	chlorination of a saturated carbon	-111.6
O=C1CC(c2ccccc2)CN1Br + O[N+](=O)[O-] (nitric acid) -> O=C1CC(c2ccc([N+](=O)[O-])cc2)CN1Br + O (water)	nitration of the aromatic ring with nitric acid	-124.5
O=C1CC(c2ccccc2)CN1Br + ClCl (chlorine) -> O=C1CC(Cl)(c2ccccc2)CN1Br + Cl (hydrogen chloride)	chlorination of a saturated carbon	-118.1
O=C1CC(c2ccccc2)CN1C(F)(F)F + O[N+](=O)[O-] (nitric acid) -> O=C1CC(c2ccc([N+](=O)[O-])cc2)CN1C(F)(F)F + O (water)	nitration of the aromatic ring with nitric acid	-123.5
O=C1CC(c2ccccc2)CN1C(F)(F)F + O[N+](=O)[O-] (nitric acid) -> O=C1CC(c2cccc([N+](=O)[O-])c2)CN1C(F)(F)F + O (water)	nitration of the aromatic ring with nitric acid	-123.5
O=C1CC(c2ccccc2)CN1CO + ClCl (chlorine) -> O=C1CC(c2ccccc2Cl)CN1CO + Cl (hydrogen chloride)	chlorination of the aromatic ring	-123.2
O=C1CC(c2ccccc2)CN1CO + ClCl (chlorine) -> O=C1CC(c2ccccc2)CN1C(O)Cl + Cl (hydrogen chloride)	chlorination of a saturated carbon	-141.4